**Geometry, computed (gas phase, Å, at the energy minimum)**

CC(=O)/C(O)=C\C(=O)CC=O, C7H8O4

Rotational constants (GHz): 1.800, 0.714, 0.662

19
CC(=O)/C(O)=C\C(=O)CC=O C7H8O4
H -0.281 0.082 3.790
O 1.387 1.290 0.091
C -0.036 1.348 1.984
O -2.077 -0.119 -2.092
O 0.190 -1.034 2.189
C 0.111 -0.985 -1.916
H 1.810 -2.179 -1.632
C 1.396 -1.267 -1.213
C -0.901 0.797 -0.325
H 0.742 1.972 2.427
H -1.890 -0.770 -2.793
H -1.841 1.266 -0.060
C -0.047 0.026 2.714
H 2.086 -0.439 -1.359
H 1.236 -1.370 -0.141
O -0.207 -1.577 -2.934
C -0.937 -0.025 -1.393
C 0.256 1.147 0.510
H -0.997 1.838 2.151

CC(=O)/C(O)=C\C(=O)CCN, C7H11NO3

Rotational constants (GHz): 1.666, 0.699, 0.654

22
CC(=O)/C(O)=C\C(=O)CCN C7H11NO3
C 1.864 -0.197 -1.146
H 2.576 -1.017 -1.033
H -1.138 1.456 0.147
H -0.515 2.145 1.631
C -1.348 1.591 1.207
O -2.406 0.018 2.635
H -2.278 2.131 1.356
H -1.003 0.192 -2.784
H 2.401 0.673 -1.523
H 1.199 -0.863 -3.075
C -0.517 -0.877 1.661
N -0.244 0.453 -2.170
C 1.301 0.165 0.211
C -1.474 0.270 1.888
C 0.757 -0.611 -2.106
H 0.167 1.295 -2.555
C 0.596 -0.932 0.906
H 1.033 -1.918 0.788
H 0.263 -1.507 -1.730
H -1.758 -1.739 2.731
O -0.940 -1.998 2.271
O 1.464 1.270 0.690

CC(=O)/C(O)=C\C(=O)CCc1ccccc1, C13H14O3

Rotational constants (GHz): 0.694, 0.474, 0.374

30
CC(=O)/C(O)=C\C(=O)CCc1ccccc1 C13H14O3
H 2.902 0.173 -0.513
H -1.488 -2.181 -2.117
H -0.673 2.417 2.469
H -0.235 -3.928 -0.887
C -0.511 -3.008 -0.393
C 0.728 1.593 1.090
H 0.508 2.297 -3.244
C -1.563 -0.841 -0.444
C 0.659 1.946 -1.433
C 2.109 -0.253 -1.123
C -1.215 -2.027 -1.082
O 0.158 2.698 -2.429
C -1.584 0.680 1.568
C -1.220 -0.617 0.889
C 1.496 0.808 -1.973
H -2.277 0.490 2.390
H -2.103 -0.076 -0.987
O 1.868 1.237 1.315
C -0.364 1.426 2.126
H -0.433 3.029 -0.063
O 1.608 0.793 -3.189
H 0.073 0.900 2.972
H 1.376 -0.679 -0.440
H 0.388 -3.551 1.481
C 0.301 2.237 -0.168
H 2.501 -1.021 -1.782
H -2.110 1.315 0.854
C -0.512 -1.609 1.571
H -0.228 -1.452 2.604
C -0.161 -2.795 0.937

CC(=O)/C(O)=C\C(=O)Cc1ccco1, C10H10O4

Rotational constants (GHz): 1.065, 0.451, 0.418

24
CC(=O)/C(O)=C\C(=O)Cc1ccco1 C10H10O4
H 1.528 2.813 0.748
O 2.893 0.712 2.403
C 0.524 0.792 -1.329
H -3.205 -2.880 0.494
C 2.079 -0.172 0.434
C -2.001 -1.809 -1.086
C -2.643 -0.805 0.795
H 1.373 -1.208 -1.205
H -0.445 -0.350 -2.861
H -1.838 -2.535 -1.863
H -1.276 1.146 -2.402
C 1.349 -0.251 -0.696
O -1.943 0.103 0.060
C -0.734 0.282 -2.020
H -3.021 -0.455 1.737
C -1.560 -0.526 -1.089
H 0.181 1.803 1.222
C 2.107 0.908 1.491
H 3.266 -0.957 1.619
O 0.808 1.972 -1.344
C -2.712 -1.990 0.145
O 2.854 -1.214 0.775
H 1.221 2.530 2.482
C 1.196 2.091 1.489